Computed conformers of CS[C@@]1(C(=O)O[C@H]2CCNC2)CC[C@@H]2CCNC[C@@H]2CC1 (isolated molecules, atoms numbered as in the SMILES, hydrogens last, from a machine-learned potential, ±0.1 kcal/mol)

conformer	shape	relative energy (kcal/mol)
1	C1-S2-C3-C4 -70°; S2-C3-C4-O5 93°; C3-C4-O6-C7 167°; C4-O6-C7-C8 175°; C13 on C14 axial; C20 on C19 equatorial	0.00
2	C1-S2-C3-C4 -65°; S2-C3-C4-O5 92°; C3-C4-O6-C7 171°; C4-O6-C7-C8 176°; C13 on C14 axial; C20 on C19 equatorial	2.92
3	C1-S2-C3-C4 63°; S2-C3-C4-O5 -8°; C3-C4-O6-C7 178°; C4-O6-C7-C8 169°; C13 on C14 axial; C20 on C19 equatorial	3.22
4	C1-S2-C3-C4 -64°; S2-C3-C4-O5 95°; C3-C4-O6-C7 175°; C4-O6-C7-C8 77°; C13 on C14 axial; C20 on C19 equatorial	3.65